## Computed conformers (gas phase, atoms numbered as in the SMILES, hydrogens last, ±0.4 kJ/mol)

### CN(C)[C@H]1CCC[C@@H](S)O1

conformer	shape	relative energy (kJ/mol)
1	C1-N2-C4-C5 171°; C7-C8-S9-H25 53°; N2 on C4 equatorial; S9 on C8 equatorial	0.00
2	C1-N2-C4-C5 58°; C7-C8-S9-H25 53°; N2 on C4 equatorial; S9 on C8 equatorial	10.47
3	C1-N2-C4-C5 -57°; C7-C8-S9-H25 -175°; N2 on C4 equatorial; S9 on C8 equatorial	13.81
4	C1-N2-C4-C5 178°; C7-C8-S9-H25 -60°; N2 on C4 equatorial; S9 on C8 equatorial	18.19
5	C1-N2-C4-C5 -60°; C7-C8-S9-H25 -175°	19.78

### COC(=O)[C@H]1CCC[C@H](Br)O1

conformer	shape	relative energy (kJ/mol)
1	C1-O2-C3-O4 1°; O2-C3-C5-C6 74°; C3 on C5 equatorial; Br10 on C9 axial	0.00
2	C1-O2-C3-O4 1°; O2-C3-C5-C6 -99°; C3 on C5 equatorial; Br10 on C9 axial	0.84
3	C1-O2-C3-O4 1°; O2-C3-C5-C6 69°	19.40
4	C1-O2-C3-O4 1°; O2-C3-C5-C6 -93°	24.75
5	C1-O2-C3-O4 177°; O2-C3-C5-C6 179°; C3 on C5 equatorial; Br10 on C9 axial	25.58

### COC(=O)[C@H]1CCC[C@@H](Br)O1

conformer	shape	relative energy (kJ/mol)
1	C1-O2-C3-O4 -7°; O2-C3-C5-C6 -176°; C3 on C5 axial; Br10 on C9 axial	0.00
2	C1-O2-C3-O4 4°; O2-C3-C5-C6 -1°; C3 on C5 axial; Br10 on C9 axial	9.21
3	C1-O2-C3-O4 1°; O2-C3-C5-C6 -95°; C3 on C5 equatorial; Br10 on C9 equatorial	11.59
4	C1-O2-C3-O4 -1°; O2-C3-C5-C6 -167°; C3 on C5 equatorial; Br10 on C9 equatorial	12.00
5	C1-O2-C3-O4 0°; O2-C3-C5-C6 70°; C3 on C5 equatorial; Br10 on C9 equatorial	12.91